## Calculated tautomeric equilibria (gas phase, 298.15 K, ±0.4 kcal/mol)

tautomer A      tautomer B      ΔH (A to B) (kcal/mol)  ΔG (A to B) (kcal/mol)
C#CC=CC(O)=CSC  C#CC=CC(=O)CSC  -6.3                    -6.8